## Computed geometry (gas phase, Å, at the energy minimum)

### CN(C)[C@@H]1CC[C@](F)(P(C)C)c2sncc21, C11H18FN2PS

34
C11H18FN2PS
C -1.038 0.500 -1.090
H 0.965 -0.633 0.986
C 0.837 1.776 2.124
H -1.604 -1.942 -0.034
H 0.471 -0.410 -4.115
F -1.103 -1.447 -2.412
C -0.067 -0.957 1.129
C -0.544 -1.691 -0.123
H -0.079 -1.644 1.976
H 1.035 2.589 2.822
C -0.953 0.260 1.435
H 0.341 -0.218 3.864
H 1.673 1.067 2.188
C -0.413 0.577 3.770
C 1.206 0.127 -3.516
H 0.001 -2.624 -0.260
H -2.163 2.881 0.926
H 2.702 -2.331 -2.920
H 1.908 -2.979 -1.491
H 0.926 1.175 -3.441
P 1.405 -0.612 -1.850
H -0.182 1.343 4.508
H -1.390 0.156 4.007
N -0.448 1.182 2.452
C -1.889 2.275 0.074
H 2.175 0.074 -4.012
C 1.766 -2.340 -2.361
H 0.978 -2.749 -2.992
N -2.141 2.723 -1.140
S -1.624 1.617 -2.245
C -0.399 -0.822 -1.369
C -1.263 1.005 0.166
H 0.813 2.188 1.117
H -1.904 -0.115 1.830

Rotational constants (GHz): 0.601, 0.373, 0.283

### CN(C)[C@@H]1CC[C@@](N(C)c2cccc3cncnc23)([N+](=O)[O-])C1, C16H21N5O2

44
C16H21N5O2
H -2.111 -3.352 1.883
H -0.321 -1.743 0.958
N -1.546 1.289 1.665
H 1.269 0.877 2.865
H -2.905 -4.596 0.924
H -4.186 -2.853 -1.144
N -2.295 -2.926 -0.164
C 3.325 2.319 -1.060
H -1.574 -1.147 2.064
C 1.539 3.860 -0.643
C 2.632 1.294 -0.381
H -2.765 -2.922 -2.209
H 0.778 -0.780 2.493
N 0.676 0.530 0.862
C 1.300 0.091 2.109
H -3.787 -3.114 1.345
C -0.716 0.350 0.697
H 2.328 -0.195 1.905
H -0.106 3.092 0.507
C 4.317 -0.154 -0.875
C -3.176 -3.276 -1.267
H 1.089 4.839 -0.729
H -2.317 -0.717 -2.089
C -1.181 -1.081 1.052
C -2.804 -3.521 1.062
H 5.159 2.713 -2.140
C -2.188 -1.481 -0.029
H -2.093 1.240 -0.712
C 2.768 3.611 -1.191
C -1.616 -0.788 -1.260
H -0.737 -1.343 -1.594
O -0.933 2.001 2.443
C 0.846 2.850 0.062
N 5.081 0.757 -1.535
O -2.763 1.213 1.598
H -3.170 -1.038 0.208
H 3.314 4.376 -1.725
H -3.264 -4.359 -1.323
C 4.576 1.964 -1.615
H 4.728 -1.153 -0.821
C 1.356 1.577 0.203
C -1.220 0.591 -0.742
N 3.153 0.038 -0.307
H -0.460 1.069 -1.352

Rotational constants (GHz): 0.453, 0.168, 0.144

### CN(C)[C@@H]1CC[C@](N(C)c2cccc3cncnc23)([N+](=O)[O-])C1, C16H21N5O2

44
C16H21N5O2
C 1.192 2.656 -1.508
H -0.220 -4.172 -1.292
H 1.553 -4.267 -1.209
H 2.941 0.139 -2.043
C -2.657 1.830 1.095
C -0.466 -3.109 1.165
C -1.215 3.559 1.921
N 2.766 1.006 0.351
H 0.008 -0.310 0.973
H 1.859 -2.300 -2.290
H 1.653 -0.892 1.221
C -0.188 3.094 1.070
H -0.405 -2.316 1.907
H -3.255 -1.043 -1.244
C 0.646 -4.216 -0.612
N 0.624 1.596 -0.688
N -4.110 0.128 0.232
H -0.184 -1.693 -1.044
C -3.067 -0.218 -0.570
H -1.022 4.407 2.562
C 1.967 -0.207 -1.709
H -1.410 -2.993 0.608
H 0.772 3.586 1.078
C -0.368 2.011 0.238
H 1.225 0.016 -2.475
H 1.656 2.219 -2.389
C -2.433 2.934 1.946
H 0.574 -5.131 -0.027
H -0.493 -4.061 1.691
N 0.696 -3.077 0.289
H 1.943 3.252 -0.980
H -4.701 1.440 1.692
C -1.643 1.368 0.226
H -3.226 3.273 2.599
H 2.843 -1.993 -0.848
H 0.390 3.312 -1.837
N -1.877 0.326 -0.619
C 0.915 -0.619 0.466
C 0.740 -1.828 -0.457
C -3.888 1.137 1.040
C 1.942 -1.698 -1.388
C 1.485 0.500 -0.424
O 3.788 0.351 0.241
O 2.648 2.004 1.045

Rotational constants (GHz): 0.343, 0.253, 0.171

### CN(C)[C@@H]1CC[C@@H](NC#N)[C@@H]2CCC[C@@H]2C1, C13H23N3

39
C13H23N3
C 3.452 0.974 0.484
C -3.518 -0.326 -1.088
H -4.455 0.068 -0.698
H -1.228 0.245 -2.378
H 2.795 2.010 -1.348
H 1.937 -1.414 0.176
C -2.781 1.914 -1.071
C 1.275 -2.578 2.546
H -0.251 0.132 1.585
H 0.038 1.951 -1.510
H -0.345 1.563 0.145
H 3.150 -0.555 2.040
H -1.712 -1.620 0.954
H -0.381 -2.703 0.563
H -2.864 2.018 -2.165
C 2.594 0.176 1.457
H -3.740 2.179 -0.629
C -0.817 -1.301 -0.985
H -3.385 -1.326 -0.683
C 1.530 -0.474 0.561
H -0.224 -1.505 3.230
H 4.082 0.297 -0.098
C 0.238 -0.800 1.303
N -2.433 0.554 -0.681
C -1.151 0.159 -1.278
H 1.611 -0.012 -1.564
H 0.132 -1.528 -1.472
H -1.548 -1.950 -1.466
C 1.350 0.515 -0.644
H -3.608 -0.400 -2.183
H 2.109 0.860 2.161
C -0.725 -1.668 0.491
H -2.039 2.623 -0.716
H 4.102 1.697 0.975
N 1.954 -3.518 2.479
C 2.401 1.617 -0.411
C -0.041 1.120 -0.806
H 1.938 2.451 0.125
N 0.559 -1.444 2.597

Rotational constants (GHz): 0.741, 0.401, 0.292

### CN(C)[C@@H]1CC[C@@H](NC#N)[C@@H]2CCC[C@H]2C1, C13H23N3

39
C13H23N3
N -1.656 1.655 0.581
H -1.357 -1.728 0.631
C 1.664 -1.927 -1.681
H -0.984 -2.603 -1.816
C -0.661 -1.619 -2.172
C 1.145 0.913 0.982
C 0.019 0.342 1.849
H -2.432 -0.772 -0.350
C 1.878 -0.097 0.104
H 0.252 -0.678 2.161
H 3.267 -1.630 0.482
H -0.287 0.315 -1.339
C -1.608 2.695 1.597
C -1.443 -0.770 0.109
H -0.600 2.814 1.985
C -0.373 -0.714 -0.975
N 2.929 -0.775 0.899
H 0.726 1.682 0.334
H 1.888 1.408 1.610
H 2.660 -1.538 -1.901
H -2.970 1.076 -0.962
H -1.906 3.642 1.151
H -3.768 1.346 0.602
C 3.924 -0.011 1.379
C -1.356 0.338 1.158
C 0.696 -1.732 -2.855
H 2.350 0.450 -0.721
H 0.831 -1.921 0.322
N 4.745 0.671 1.838
H 1.773 -2.991 -1.467
H -2.283 2.484 2.442
H -0.050 0.918 2.771
C 1.005 -1.198 -0.480
H 0.918 -0.796 -3.371
H -1.446 -1.224 -2.817
H -2.109 0.110 1.933
H 0.755 -2.535 -3.588
H -3.177 2.712 -0.362
C -2.960 1.688 -0.064

Rotational constants (GHz): 0.627, 0.437, 0.283

### CN(C)[C@@H]1CC[C@@H](NC#N)[C@H]2CCC[C@@H]2C1, C13H23N3

39
C13H23N3
C -3.616 -0.456 -0.395
C 0.702 -0.637 1.692
C -0.953 -1.406 -0.117
H -2.155 2.071 -1.977
H 3.127 0.338 2.014
H -0.471 1.715 -0.813
H -3.820 -1.148 -1.227
C 1.308 -2.944 2.033
H -1.372 -0.161 1.601
H 1.978 2.412 -0.971
H 2.576 -1.564 1.444
N 1.592 -1.787 1.417
H 1.509 -0.583 -0.879
C 2.322 1.376 -1.049
C -2.932 1.346 -1.749
H -0.070 -1.923 -0.492
N 1.014 -3.954 2.525
C -1.284 -0.262 -1.076
H -1.034 -1.837 1.991
H 4.195 1.874 -0.005
H -3.820 1.891 -1.434
C 1.209 0.574 0.924
H 0.016 0.952 -2.313
C 2.649 1.015 1.303
H -1.754 -2.141 -0.172
N -2.512 0.448 -0.682
H -1.459 -0.741 -2.057
H -3.171 0.797 -2.674
H 0.741 -0.402 2.762
C 3.418 1.111 -0.023
C -0.735 -1.010 1.345
H 0.522 1.386 1.179
H 2.637 1.205 -2.078
H 3.901 0.158 -0.253
C 1.201 0.432 -0.612
H -3.423 -1.039 0.501
C -0.140 0.768 -1.248
H -4.513 0.136 -0.221
H 2.618 1.988 1.790

Rotational constants (GHz): 0.647, 0.434, 0.287